Proton affinities (computed, gas phase, 298.15 K, from a machine-learned potential, ±0.02 eV)

CCN(O)C1CCCC(B(O)O)C1(Br)C(C)(C)C

ion formed: atom; proton affinity (eV)
- CC[NH+](O)C1CCCC(B(O)O)C1(Br)C(C)(C)C: N; 9.847
- CCN(O)C1CCCC(B(O)[OH2+])C1(Br)C(C)(C)C: O; 8.644
- CCN([OH2+])C1CCCC(B(O)O)C1(Br)C(C)(C)C: O; 8.347

O=[N+]([O-])c1ccc(BCB(O)O)cc1

- O=[N+]([O-])c1ccc(BCB(O)[OH2+])cc1: O; 7.941

COCCC(=O)C=CBr

- COCCC(=[OH+])C=CBr: O; 9.249

COC1CCC(=O)C(NC(C)=O)C1

- COC1CCC(=O)C(NC(C)=[OH+])C1: O; 9.394

O=C1CC(S)CN1CO

- OCN1CC(S)CC1=[OH+]: O; 9.235
- O=C1CC([SH2+])CN1CO: S; 8.044

NC(=O)c1conn1

- NC(=[OH+])c1conn1: O; 8.594
- NC(=O)c1con[nH+]1: N; 8.157
- NC(=O)c1co[nH+]n1: N; 7.794

NCC=CC(=O)Cc1ccccc1

- [NH3+]CC=CC(=O)Cc1ccccc1: N; 9.928

COc1ccc(C2CC2C(=O)O)cc1

- COc1ccc(C2CC2C(O)=[OH+])cc1: O; 8.979
- C[OH+]c1ccc(C2CC2C(=O)O)cc1: O; 8.212

CC(C)c1cc(CN)nc([N+](=O)[O-])c1

- CC(C)c1cc(CN)[nH+]c([N+](=O)[O-])c1: N; 9.799
- CC(C)c1cc(C[NH3+])nc([N+](=O)[O-])c1: N; 9.688

COc1nc(-c2ccccc2)c[nH]1

- COc1[nH]cc(-c2ccccc2)[nH+]1: N; 9.889
- C[OH+]c1nc(-c2ccccc2)c[nH]1: O; 7.682